Calculated acidities (gas phase, 298.15 K, ±2 kJ/mol)

**COc1cccc(CN)c1**

ion formed: atom, deprotonation enthalpy (kJ/mol)
COc1cccc(C[NH-])c1: N, 1627.7

**COc1cccc(N)c1**

COc1cccc([NH-])c1: N, 1531.9

**COc1cccc(OC(C)=O)c1**

[CH2-]C(=O)Oc1cccc(OC)c1: C, 1509.2